Geometry (calculated, gas phase, Å, at the energy minimum)

26
C9H13ClF2S
C -0.80 1.69 0.17
H -1.05 2.69 0.52
H 0.22 -2.71 -2.70
C 0.32 1.77 -0.85
H -0.97 -1.03 0.41
F -1.10 -0.00 3.44
C -0.07 -0.60 0.84
C -1.49 0.75 2.37
C 1.17 -1.96 -0.88
H 1.18 -2.77 -0.15
F -1.75 2.00 2.85
H -2.43 0.34 1.99
C 1.06 -0.60 -0.19
H 1.99 -0.32 0.29
H 2.10 -2.00 -1.44
H -0.89 -2.52 -1.34
S -0.44 -0.41 -2.39
H 0.48 1.24 1.84
Cl 2.34 0.66 -2.23
H 1.19 2.27 -0.40
C -0.02 -2.09 -1.83
H -1.70 1.28 -0.30
H 0.23 -1.24 1.68
H 0.03 2.37 -1.72
C 0.78 0.40 -1.32
C -0.40 0.81 1.34
SMILES: FC(F)[C@@H]1CC[C@]2(Cl)SCC[C@@H]2C1

25
C9H14F2
F -0.33 3.63 -0.86
C 0.21 -0.19 1.82
H -1.77 2.37 -0.31
H -0.68 -2.11 2.41
H -0.90 -2.53 0.12
C -0.71 2.56 -0.11
H 1.19 1.67 -0.15
H -0.86 1.28 -2.32
C 0.06 -0.66 -1.83
C 0.18 -1.74 1.85
C 0.06 0.90 -1.86
H -0.44 0.26 2.58
H -0.95 -1.04 -2.01
H -1.28 -0.03 0.30
C 0.12 -2.22 0.37
F -0.60 2.94 1.20
C 0.17 1.38 -0.38
H 1.07 -2.14 2.35
H 1.56 -0.80 -0.31
H 1.22 0.18 2.00
C 0.48 -0.97 -0.41
H 0.78 -3.07 0.18
H 0.88 1.30 -2.45
C -0.20 0.13 0.40
H 0.71 -1.08 -2.59
SMILES: FC(F)[C@@H]1CC[C@@H]2CCC[C@H]21